Reaction enthalpies from bond strengths (calculated, isolated molecules, 298.15 K, bond dissociation enthalpies in kcal/mol, ±0.6 kcal/mol)

CC(=O)Nc1ncc([N+](=O)[O-])cn1 + hydrogen chloride (Cl) → acetyl chloride (CC(=O)Cl) + Nc1ncc([N+](=O)[O-])cn1; broken C-N in CC(=O)Nc1ncc([N+](=O)[O-])cn1 93.7, Cl-H in hydrogen chloride (Cl) 103.0; formed C-Cl in acetyl chloride (CC(=O)Cl) 84.2, N-H in Nc1ncc([N+](=O)[O-])cn1 108.0; ΔH 196.7 - 192.2 = 4.5 kcal/mol

CN=C(C)c1ccccc1 + hydrogen chloride (Cl) → CN=C(C)Cl + benzene (c1ccccc1); broken C-C in CN=C(C)c1ccccc1 100.1, Cl-H in hydrogen chloride (Cl) 103.0; formed C-Cl in CN=C(C)Cl 87.3, C-H in benzene (c1ccccc1) 112.6; ΔH 203.1 - 199.9 = 3.2 kcal/mol